Conformers of O=S(=O)(N[C@@H]1c2ccncc2S[C@H]1CCO)c1nnon1 (computed, gas phase, atoms numbered as in the SMILES, hydrogens last, ±0.004 eV)

conformer	shape	energy above the lowest (eV)
1	O1-S2-N4-C5 35°; S2-N4-C5-C6 -145°; S12-C13-C14-C15 -179°; C13-C14-C15-O16 49°; C14-C15-O16-H32 -179°	0.000
2	O1-S2-N4-C5 -33°; S2-N4-C5-C6 -68°; S12-C13-C14-C15 -64°; C13-C14-C15-O16 -57°; C14-C15-O16-H32 178°	0.003
3	O1-S2-N4-C5 -37°; S2-N4-C5-C6 -77°; S12-C13-C14-C15 -173°; C13-C14-C15-O16 -72°; C14-C15-O16-H32 -180°	0.006
4	O1-S2-N4-C5 -174°; S2-N4-C5-C6 -152°; S12-C13-C14-C15 62°; C13-C14-C15-O16 71°; C14-C15-O16-H32 -172°	0.040
5	O1-S2-N4-C5 -37°; S2-N4-C5-C6 -154°; S12-C13-C14-C15 -66°; C13-C14-C15-O16 -178°; C14-C15-O16-H32 -177°	0.103